**Reaction thermochemistry, computed (isolated molecules, 298.15 K, ±0.6 kcal/mol)**

reaction	heat of reaction (kcal/mol)
CC(C)(C)C1C=C1c1cccs1 + bromine (BrBr) → CC(C)(C)C1C(Br)C1(Br)c1cccs1	-40.4
CC(C)C1=CC1Br + hydrogen ([H][H]) → CC(C)C1CC1Br	-45.8